**Geometry, computed (isolated molecules, Å, at the energy minimum)**

18
C6H9FO2
H -1.3341 -0.8308 0.7609
O -0.4242 -1.0273 -1.4703
C 0.3851 0.3552 1.3210
H 0.5901 1.3056 1.8121
C 0.8351 -0.9513 -0.7821
H 2.1585 0.4244 0.1544
H -2.9491 1.0121 0.4428
O -1.3868 2.2507 0.2178
C -1.1077 0.1097 1.2649
H -1.4981 0.0206 2.2825
C 0.7785 -0.9571 -2.2412
H 1.1079 -1.8739 -0.2826
C -1.8726 1.2068 0.5835
C 1.0869 0.3164 -0.0220
H 0.7513 1.1685 -0.6125
F 0.9363 -0.6453 2.1294
H 0.9208 -0.0247 -2.7732
H 1.0221 -1.8596 -2.7853
SMILES: O=CC[C@@H](F)C[C@@H]1CO1

14
C4H7FO2
F -0.8261 -1.5001 1.1081
O -1.4886 1.2237 0.8345
C 1.7826 0.3169 -0.7748
C -1.3629 0.3308 -0.2551
H -2.3205 -0.1368 -0.4943
H -1.8384 0.7250 1.5762
C 1.0211 -0.2376 0.3935
H 0.9410 0.5399 1.1562
C -0.3491 -0.7555 0.0214
O 1.3675 0.3372 -1.9092
H 2.7834 0.7176 -0.5397
H -1.0361 0.9127 -1.1133
H -0.2896 -1.4294 -0.8327
H 1.6158 -1.0442 0.8293
SMILES: O=CC[C@@H](F)CO